**Isomers (calculated, isolated molecules, 298.15 K)**

C8H13NO3 (±0.9 kJ/mol)

isomer: ΔH relative to the lowest isomer listed (kJ/mol)
CC(=O)N[C@H]1CCC[C@@H](C=O)O1: 0.0
CC(=O)N[C@H]1CCC[C@H](C=O)O1: 7.7

C9H9N3 (±2 kJ/mol)

C(#CC1CCC1)c1ccnnn1: 456.7
CCc1ncnc2ncccc12: 19.7
C/N=N/Cc1ccc(C#N)cc1: 178.8
Nc1c[nH]c(-c2ccccc2)n1: 0.0
CNc1cccc2cncnc12: 17.7

C10H12FNO3 (±1 kJ/mol)

NC(=O)C[C@H](O)[C@@H](O)c1ccc(F)cc1: 2.6
NC(=O)C[C@H](O)[C@H](O)c1ccc(F)cc1: 0.0